Bond strengths, computed (isolated molecules, 298.15 K, some bonds left out, ±2 kJ/mol):

O=C(O)C(=O)C(=O)CCl:

bond	radicals formed	bond dissociation enthalpy (kJ/mol)
C-C	O=[C]C(=O)C(=O)O + [CH2]Cl	293.7
C-C	O=[C]C(=O)O + O=[C]CCl	294.1
C-C	O=[C]O + O=[C]C(=O)CCl	306.7
C-Cl	[CH2]C(=O)C(=O)C(=O)O + [Cl] (chlorine atom)	309.3
C-H	O=C(O)C(=O)C(=O)[CH]Cl + [H] (hydrogen atom)	372.8
C-O	O=[C]C(=O)C(=O)CCl + [OH] (hydroxyl radical)	410.4

O=C(O)C(=O)C(=O)c1ccc(Cl)cc1:

bond	radicals formed	bond dissociation enthalpy (kJ/mol)
C-C	O=[C]C(=O)O + O=[C]c1ccc(Cl)cc1	297.6
C-C	O=[C]O + O=[C]C(=O)c1ccc(Cl)cc1	307.4
C-C	O=[C]C(=O)C(=O)O + Clc1cc[c]cc1	373.9
C-O	O=[C]C(=O)C(=O)c1ccc(Cl)cc1 + [OH] (hydroxyl radical)	403.4
C-Cl	O=C(O)C(=O)C(=O)c1cc[c]cc1 + [Cl] (chlorine atom)	404.6
C-H	O=C(O)C(=O)C(=O)c1[c]cc(Cl)cc1 + [H] (hydrogen atom)	473.5
C-H	O=C(O)C(=O)C(=O)c1c[c]c(Cl)cc1 + [H] (hydrogen atom)	482.1

O=C(O)CC(=O)C(=O)O:

bond	radicals formed	bond dissociation enthalpy (kJ/mol)
C-C	[CH2]C(=O)O + O=[C]C(=O)O	340.2
C-C	O=[C]CC(=O)O + O=[C]O	340.5
C-C	O=[C]O + [CH2]C(=O)C(=O)O	345.5
C-H	O=C(O)[CH]C(=O)C(=O)O + [H] (hydrogen atom)	395.3
C-O	O=[C]C(=O)CC(=O)O + [OH] (hydroxyl radical)	444.1
C-O	O=[C]CC(=O)C(=O)O + [OH] (hydroxyl radical)	458.5
O-H	[O]C(=O)CC(=O)C(=O)O + [H] (hydrogen atom)	468.7

O=C(Oc1ccccc1)C(=O)c1ccccc1:

bond	radicals formed	bond dissociation enthalpy (kJ/mol)
C-O	O=[C]C(=O)c1ccccc1 + [O]c1ccccc1 (phenoxy radical)	297.0
C-C	O=[C]C(=O)Oc1ccccc1 + [c]1ccccc1 (phenyl radical)	412.9
C-H	O=C(Oc1ccccc1)C(=O)c1cc[c]cc1 + [H] (hydrogen atom)	472.1
C-H	O=C(Oc1c[c]ccc1)C(=O)c1ccccc1 + [H] (hydrogen atom)	473.0
C-H	O=C(Oc1ccccc1)C(=O)c1[c]cccc1 + [H] (hydrogen atom)	473.3
C-H	O=C(Oc1ccccc1)C(=O)c1c[c]ccc1 + [H] (hydrogen atom)	473.4
C-H	O=C(Oc1cc[c]cc1)C(=O)c1ccccc1 + [H] (hydrogen atom)	474.6
C-H	O=C(Oc1[c]cccc1)C(=O)c1ccccc1 + [H] (hydrogen atom)	476.6